Reaction enthalpies from bond strengths, computed (isolated molecules, 298.15 K, bond dissociation enthalpies in kcal/mol, ±0.6 kcal/mol):

C[Si](C)(C)N=CC=Cc1cccs1 + ClCl → C[Si](C)(C)N=CC=Cc1ccc(Cl)s1 + Cl; broken C-H in C[Si](C)(C)N=CC=Cc1cccs1 117.5, Cl-Cl in ClCl 57.8; formed C-Cl in C[Si](C)(C)N=CC=Cc1ccc(Cl)s1 97.7, H-Cl in Cl 103.0; ΔH 175.3 - 200.7 = -25.4 kcal/mol